## Conformers (calculated, gas phase, atoms numbered as in the SMILES, hydrogens last, ±0.1 kcal/mol)

### C[C@@H]1CCS[C@H]1[C@@H](O)c1ncns1

conformer: shape | ΔE (kcal/mol)
- 1: S5-C6-C7-O8 59°; C6-C7-O8-H24 -51°; C6-C7-C9-N10 67° | 0.00
- 2: S5-C6-C7-O8 60°; C6-C7-O8-H24 -54°; C6-C7-C9-N10 54° | 0.21
- 3: S5-C6-C7-O8 176°; C6-C7-O8-H24 124°; C6-C7-C9-N10 -121°; hydrogen bond O8-H···N10 2.00 Å | 0.58
- 4: S5-C6-C7-O8 174°; C6-C7-O8-H24 123°; C6-C7-C9-N10 -120°; hydrogen bond O8-H···N10 2.01 Å | 1.46

### C[C@@H]1CCS[C@H]1[C@H](O)c1ncns1

- 1: S5-C6-C7-O8 54°; C6-C7-O8-H24 -42°; C6-C7-C9-N10 -50° | 0.00
- 2: S5-C6-C7-O8 -49°; C6-C7-O8-H24 51°; C6-C7-C9-N10 -72° | 0.87
- 3: S5-C6-C7-O8 -172°; C6-C7-O8-H24 -119°; C6-C7-C9-N10 113°; hydrogen bond O8-H···N10 2.05 Å | 1.05
- 4: S5-C6-C7-O8 61°; C6-C7-O8-H24 -79°; C6-C7-C9-N10 102° | 3.00

### C=CCC(C)(C)C(F)(F)F

- 1: C1-C2-C3-C4 114°; C2-C3-C4-C5 -65°; C3-C4-C7-F8 178° | 0.00
- 2: C1-C2-C3-C4 125°; C2-C3-C4-C5 57°; C3-C4-C7-F8 -173° | 1.24
- 3: C1-C2-C3-C4 0°; C2-C3-C4-C5 -63°; C3-C4-C7-F8 -60° | 3.83
- 4: C1-C2-C3-C4 9°; C2-C3-C4-C5 49°; C3-C4-C7-F8 67° | 5.28

### O=C(CCCl)[C@@H](O)S

- 1: O1-C2-C3-C4 -9°; C2-C3-C4-Cl5 179°; O1-C2-C6-O7 -22°; C2-C6-O7-H14 24°; C2-C6-S8-H15 -56°; hydrogen bond O7-H···O1 2.07 Å | 0.00
- 2: O1-C2-C3-C4 149°; C2-C3-C4-Cl5 -60°; O1-C2-C6-O7 -14°; C2-C6-O7-H14 16°; C2-C6-S8-H15 -54°; hydrogen bond O7-H···O1 2.00 Å | 0.43
- 3: O1-C2-C3-C4 41°; C2-C3-C4-Cl5 68°; O1-C2-C6-O7 -9°; C2-C6-O7-H14 17°; C2-C6-S8-H15 168°; hydrogen bond O7-H···O1 2.04 Å | 0.85
- 4: O1-C2-C3-C4 0°; C2-C3-C4-Cl5 179°; O1-C2-C6-O7 -14°; C2-C6-O7-H14 24°; C2-C6-S8-H15 174°; hydrogen bond O7-H···O1 2.07 Å | 1.16
- 5: O1-C2-C3-C4 146°; C2-C3-C4-Cl5 -60°; O1-C2-C6-O7 -9°; C2-C6-O7-H14 18°; C2-C6-S8-H15 172°; hydrogen bond O7-H···O1 2.02 Å | 1.26